## Geometry and vibrations (calculated, gas phase, Å, at the energy minimum)

### CC(=O)C/C=N/C(=O)COC(C)=O, C8H11NO4

24
C8H11NO4
H 0.444 -0.029 2.295
H 2.170 2.603 -1.321
O 1.429 -1.455 -1.434
C 1.139 -1.616 0.910
C -0.158 -3.099 -0.752
H 1.412 1.066 -1.781
H -0.314 -3.250 -1.815
O -0.968 1.970 -0.747
C -1.889 1.921 0.335
H -1.093 -2.818 -0.268
C 0.314 2.193 -0.387
H -2.874 1.859 -0.120
H 1.081 -2.473 1.587
H 0.773 2.574 -2.438
H -1.823 2.815 0.951
C 0.181 -0.567 1.384
C -1.704 0.722 1.246
O 0.642 2.378 0.758
O -2.312 0.627 2.283
N -0.873 -0.287 0.733
H 0.188 -4.025 -0.290
C 1.231 2.120 -1.565
C 0.855 -2.016 -0.528
H 2.149 -1.211 0.966

Harmonic vibrations (cm^-1): 35, 48, 63, 75, 94, 103, 118, 134, 135, 176, 222, 280, 302, 356, 372, 445, 505, 517, 592, 606, 628, 664, 705, 780, 844, 865, 894, 957, 988, 1017, 1051, 1060, 1070, 1078, 1108, 1179, 1237, 1267, 1289, 1301, 1344, 1381, 1395, 1408, 1417, 1458, 1466, 1474, 1485, 1486, 1490, 1714, 1777, 1780, 1793, 3042, 3044, 3055, 3084, 3091, 3105, 3117, 3140, 3153, 3168, 3181
Zero-point energy: 5.096 eV
Entropy at 298.15 K (vibrations below 60 cm^-1 counted as 60): 507.2 J/(mol K)
Rotational constants (GHz): 1.010, 0.649, 0.483

### CC(=O)N1CCN(F)CC1, C6H11FN2O

21
C6H11FN2O
N -0.630 -0.170 0.299
H -2.458 1.895 0.330
C 1.395 -1.503 0.093
C -1.700 1.889 1.111
O -1.242 -0.015 2.470
F 2.885 -0.999 -1.567
C 1.040 0.330 -1.400
H -0.198 -1.771 1.526
H -0.900 2.566 0.813
H 1.800 -2.511 0.143
C -1.174 0.494 1.363
C -0.076 -1.498 0.483
H -2.136 2.241 2.038
H 1.967 -0.844 0.754
H -1.002 -0.229 -1.751
H 1.185 0.650 -2.429
N 1.479 -1.053 -1.289
H 1.618 0.977 -0.730
C -0.438 0.369 -1.031
H -0.796 1.391 -1.083
H -0.621 -2.209 -0.143

Harmonic vibrations (cm^-1): 10, 102, 185, 190, 197, 315, 344, 352, 357, 462, 486, 494, 572, 593, 622, 732, 815, 856, 942, 955, 986, 1015, 1046, 1056, 1090, 1093, 1159, 1167, 1219, 1272, 1291, 1299, 1322, 1354, 1380, 1389, 1395, 1408, 1476, 1487, 1492, 1500, 1501, 1513, 1522, 1728, 3008, 3017, 3037, 3045, 3051, 3119, 3122, 3123, 3156, 3161, 3175
Zero-point energy: 4.820 eV
Entropy at 298.15 K (vibrations below 60 cm^-1 counted as 60): 398.1 J/(mol K)
Rotational constants (GHz): 2.874, 0.824, 0.704